Computed vibrations (gas phase, harmonic)

O=C(O[C@@H]1[C@H]2CCO[C@H]21)c1nsc2ccccc12, C13H11NO3S:

Harmonic vibrations (cm^-1): 18, 37, 55, 58, 122, 155, 184, 196, 227, 251, 276, 338, 346, 375, 420, 428, 486, 508, 527, 596, 608, 668, 703, 724, 740, 750, 761, 798, 811, 848, 857, 874, 878, 915, 940, 958, 976, 992, 1007, 1017, 1031, 1035, 1056, 1082, 1093, 1128, 1137, 1158, 1169, 1185, 1197, 1227, 1248, 1252, 1290, 1299, 1309, 1336, 1359, 1394, 1414, 1436, 1465, 1497, 1500, 1505, 1537, 1599, 1642, 1773, 3037, 3065, 3113, 3127, 3187, 3188, 3199, 3204, 3209, 3222, 3233
Zero-point energy: 5.986 eV
Entropy at 298.15 K (vibrations below 60 cm^-1 counted as 60): 510.1 J/(mol K)
Rotational constants (GHz): 1.105, 0.174, 0.155

O=C(O[C@@H]1C[C@H](C#Cc2cc[nH]n2)CO1)c1ccccc1, C16H14N2O3:

Harmonic vibrations (cm^-1): 18, 34, 41, 45, 62, 72, 90, 120, 140, 164, 182, 215, 263, 309, 355, 406, 410, 425, 443, 454, 479, 534, 537, 550, 557, 624, 658, 681, 698, 708, 717, 730, 767, 805, 822, 842, 862, 865, 866, 888, 944, 955, 966, 967, 982, 997, 1004, 1010, 1018, 1022, 1046, 1066, 1078, 1096, 1099, 1123, 1133, 1172, 1173, 1195, 1204, 1215, 1223, 1252, 1308, 1309, 1327, 1336, 1341, 1349, 1358, 1380, 1388, 1406, 1484, 1486, 1492, 1496, 1527, 1530, 1559, 1633, 1653, 1765, 2311, 3070, 3079, 3088, 3127, 3148, 3162, 3177, 3192, 3200, 3212, 3220, 3266, 3284, 3682
Zero-point energy: 7.484 eV
Entropy at 298.15 K (vibrations below 60 cm^-1 counted as 60): 571.2 J/(mol K)
Rotational constants (GHz): 0.467, 0.273, 0.199

O=C(O[C@@H]1C[C@@H](C(=O)Oc2ccncc2)CN1)c1cnncn1, C14H13N5O4:

Harmonic vibrations (cm^-1): 8, 15, 23, 35, 39, 56, 67, 81, 104, 134, 172, 187, 203, 249, 274, 303, 320, 356, 392, 402, 410, 428, 484, 517, 523, 571, 582, 655, 668, 672, 726, 740, 742, 757, 777, 787, 819, 826, 847, 861, 862, 888, 900, 950, 951, 974, 984, 991, 1000, 1001, 1005, 1010, 1021, 1065, 1078, 1082, 1100, 1124, 1126, 1160, 1168, 1190, 1208, 1229, 1240, 1260, 1264, 1266, 1295, 1312, 1321, 1323, 1349, 1357, 1395, 1404, 1412, 1444, 1468, 1474, 1494, 1530, 1540, 1566, 1599, 1629, 1636, 1762, 1823, 3041, 3082, 3095, 3098, 3142, 3156, 3180, 3182, 3212, 3216, 3224, 3233, 3604
Zero-point energy: 7.409 eV
Entropy at 298.15 K (vibrations below 60 cm^-1 counted as 60): 610.7 J/(mol K)
Rotational constants (GHz): 0.693, 0.089, 0.085

O=C(O[C@@H]1C[C@@H](NCc2cccnc2)CC[C@@H](CO)N1)C1CCC1, C18H27N3O3:

Harmonic vibrations (cm^-1): 12, 14, 20, 25, 49, 62, 72, 85, 98, 127, 148, 166, 180, 195, 208, 234, 247, 263, 292, 299, 322, 334, 374, 378, 408, 415, 452, 481, 496, 506, 522, 551, 579, 594, 621, 645, 670, 708, 723, 743, 755, 756, 803, 808, 817, 826, 843, 879, 895, 912, 919, 943, 950, 952, 963, 966, 974, 982, 989, 1003, 1012, 1028, 1045, 1045, 1060, 1061, 1073, 1086, 1096, 1122, 1133, 1138, 1143, 1150, 1174, 1196, 1208, 1211, 1215, 1223, 1237, 1241, 1248, 1252, 1258, 1266, 1272, 1279, 1284, 1290, 1293, 1312, 1332, 1341, 1355, 1369, 1378, 1384, 1389, 1400, 1407, 1411, 1415, 1427, 1431, 1459, 1472, 1484, 1489, 1494, 1494, 1500, 1506, 1509, 1513, 1519, 1520, 1625, 1644, 1764, 2970, 2997, 3007, 3015, 3023, 3043, 3044, 3048, 3057, 3070, 3070, 3074, 3079, 3080, 3090, 3104, 3113, 3129, 3138, 3148, 3167, 3170, 3178, 3207, 3512, 3533, 3784
Zero-point energy: 12.075 eV
Entropy at 298.15 K (vibrations below 60 cm^-1 counted as 60): 662.2 J/(mol K)
Rotational constants (GHz): 0.308, 0.119, 0.102

O=C(O[C@@H]1C[C@H](NCc2cccnc2)CC[C@H](CO)N1)C1CCC1, C18H27N3O3:

Harmonic vibrations (cm^-1): 11, 18, 22, 27, 30, 52, 66, 71, 98, 116, 133, 157, 181, 188, 211, 225, 232, 264, 270, 299, 309, 314, 346, 375, 400, 407, 436, 458, 470, 501, 510, 542, 557, 588, 611, 639, 660, 699, 723, 728, 757, 769, 793, 802, 806, 834, 842, 852, 867, 900, 914, 921, 940, 946, 963, 966, 971, 972, 999, 1007, 1024, 1037, 1043, 1048, 1050, 1057, 1070, 1073, 1096, 1120, 1130, 1139, 1147, 1153, 1165, 1198, 1206, 1212, 1214, 1239, 1244, 1247, 1252, 1256, 1260, 1262, 1264, 1272, 1282, 1284, 1291, 1303, 1314, 1338, 1342, 1362, 1366, 1378, 1388, 1398, 1401, 1412, 1414, 1436, 1452, 1460, 1484, 1485, 1488, 1493, 1495, 1504, 1510, 1518, 1518, 1520, 1537, 1623, 1642, 1772, 2974, 3010, 3013, 3019, 3035, 3043, 3061, 3063, 3066, 3070, 3071, 3079, 3081, 3088, 3091, 3100, 3114, 3122, 3132, 3145, 3152, 3172, 3190, 3206, 3514, 3566, 3868
Zero-point energy: 12.057 eV
Entropy at 298.15 K (vibrations below 60 cm^-1 counted as 60): 670.4 J/(mol K)
Rotational constants (GHz): 0.373, 0.118, 0.105

O=C(O[C@@H]1C[C@@H](O)CC[C@@H]2C[C@H](/C=N/O)N[C@@H]2C1)c1ccncc1, C17H23N3O4:

Harmonic vibrations (cm^-1): 19, 26, 37, 44, 52, 69, 74, 112, 147, 158, 165, 181, 195, 210, 221, 258, 282, 284, 294, 320, 339, 368, 385, 392, 399, 417, 432, 444, 462, 478, 484, 523, 536, 565, 617, 653, 674, 676, 700, 720, 769, 772, 802, 844, 850, 867, 876, 895, 899, 920, 934, 948, 951, 965, 980, 992, 992, 1007, 1009, 1035, 1045, 1061, 1069, 1086, 1098, 1100, 1123, 1127, 1140, 1148, 1152, 1166, 1176, 1194, 1208, 1236, 1237, 1252, 1257, 1262, 1268, 1286, 1289, 1300, 1318, 1330, 1341, 1350, 1352, 1355, 1362, 1373, 1395, 1405, 1412, 1418, 1420, 1428, 1440, 1442, 1444, 1458, 1477, 1482, 1489, 1495, 1512, 1528, 1612, 1645, 1705, 1775, 2989, 2999, 3014, 3022, 3031, 3037, 3042, 3047, 3050, 3055, 3078, 3092, 3097, 3112, 3122, 3124, 3177, 3180, 3217, 3224, 3548, 3841, 3846
Zero-point energy: 10.768 eV
Entropy at 298.15 K (vibrations below 60 cm^-1 counted as 60): 647.6 J/(mol K)
Rotational constants (GHz): 0.328, 0.109, 0.089